# Conformers of CN(C)c1ccc([C@@H]2CO2)o1 (computed, isolated molecules, atoms numbered as in the SMILES, hydrogens last, from a machine-learned potential, ±0.4 kJ/mol)

conformer: shape | ΔE (kJ/mol)
- 1: C1-N2-C4-C5 140°; C6-C7-C8-C9 -16° | 0.00
- 2: C1-N2-C4-C5 5°; C6-C7-C8-C9 62° | 1.08